# Computed enthalpies of isomers of C17H27NO6 (isolated molecules, 298.15 K, from a machine-learned potential, ±0.015 eV)

isomer,relative enthalpy (eV)
CCO[C@@H]1C[C@@H]2[C@@H](OC(=O)[C@@]3(OC)CO[C@@H](NC=O)C3)C[C@]2(C)C1,0.100
CCO[C@@H]1C[C@@H]2[C@@H](OC(=O)[C@]3(OC)CO[C@H](NC=O)C3)C[C@]2(C)C1,0.084
CCO[C@@H]1C[C@@H]2[C@@H](OC(=O)[C@]3(OC)CO[C@@H](NC=O)C3)C[C@]2(C)C1,0.000